## Calculated enthalpies of isomers (isolated molecules, 298.15 K)

### C14H21BrN4O (±1.3 kJ/mol)

{"isomer": "BrCNc1n[nH]c2c1CCN2CCO[C@H]1CC[C@@H]2C[C@@H]21", "enthalpy_above_the_lowest_of_these_kj_per_mol": 30}
{"isomer": "BrCNc1n[nH]c2c1CCN2CCO[C@H]1CC[C@H]2C[C@H]21", "enthalpy_above_the_lowest_of_these_kj_per_mol": 0}

### C6H6BrCl (±1.5 kJ/mol)

{"isomer": "Cl/C=C/C=C/C=C\\Br", "enthalpy_above_the_lowest_of_these_kj_per_mol": 69}
{"isomer": "Cl[C@@H]1C=C[C@@H](Br)C=C1", "enthalpy_above_the_lowest_of_these_kj_per_mol": 0}

### C6H7Cl (±0.7 kJ/mol)

{"isomer": "CC#C[C@H]1C[C@H]1Cl", "enthalpy_above_the_lowest_of_these_kj_per_mol": 5}
{"isomer": "CC#C[C@H]1C[C@@H]1Cl", "enthalpy_above_the_lowest_of_these_kj_per_mol": 0}

### C11H9N5O3S (±1.3 kJ/mol)

{"isomer": "C#C[C@]1([N+](=O)[O-])C[C@@H](C#N)C[C@@H](C(N)=O)c2snnc21", "enthalpy_above_the_lowest_of_these_kj_per_mol": 5}
{"isomer": "C#C[C@]1([N+](=O)[O-])C[C@@H](C#N)C[C@H](C(N)=O)c2snnc21", "enthalpy_above_the_lowest_of_these_kj_per_mol": 3}
{"isomer": "C#C[C@]1([N+](=O)[O-])C[C@H](C#N)C[C@H](C(N)=O)c2snnc21", "enthalpy_above_the_lowest_of_these_kj_per_mol": 1}
{"isomer": "C#C[C@]1([N+](=O)[O-])C[C@H](C#N)C[C@@H](C(N)=O)c2snnc21", "enthalpy_above_the_lowest_of_these_kj_per_mol": 0}

### C12H12N4O4S2 (±4 kJ/mol)

{"isomer": "CS(=O)(=O)c1nsnc1/C=C\\CCc1cncc([N+](=O)[O-])c1", "enthalpy_above_the_lowest_of_these_kj_per_mol": 194}
{"isomer": "O=C(Nc1cncs1)c1nsc([N+](=O)[O-])c1OC1CCCC1", "enthalpy_above_the_lowest_of_these_kj_per_mol": 164}
{"isomer": "CC(=O)c1ncccc1S(=O)(=O)N[C@H](c1csnn1)[C@@H]1CO1", "enthalpy_above_the_lowest_of_these_kj_per_mol": 71}
{"isomer": "NS(=O)(=O)c1cccc(NS(=O)(=O)c2cnc3c(n2)CC3)c1", "enthalpy_above_the_lowest_of_these_kj_per_mol": 0}

### C17H24FNO2 (±1.3 kJ/mol)

{"isomer": "C#C[C@]12O[C@H]3C[C@@H](F)CC[C@@H]3[C@@H]1CC[C@@H](NCC=O)[C@H]2C", "enthalpy_above_the_lowest_of_these_kj_per_mol": 41}
{"isomer": "C#C[C@]12O[C@@H]3C[C@H](F)CC[C@H]3[C@@H]1CC[C@@H](NCC=O)[C@H]2C", "enthalpy_above_the_lowest_of_these_kj_per_mol": 13}
{"isomer": "C#C[C@]12O[C@H]3C[C@H](F)CC[C@H]3[C@H]1CC[C@@H](NCC=O)[C@@H]2C", "enthalpy_above_the_lowest_of_these_kj_per_mol": 4}
{"isomer": "C#C[C@]12O[C@H]3C[C@@H](F)CC[C@@H]3[C@H]1CC[C@@H](NCC=O)[C@@H]2C", "enthalpy_above_the_lowest_of_these_kj_per_mol": 0}